Computed forces (±0.009 eV/Å), one bond to hydrogen stretched or pressed. Atoms in the order of the SMILES, hydrogens last

molecule	bond	relaxed length (Å)	length (Å)	force on H, away from its neighbour (eV/Å)	energy above the relaxed shape (eV)
Cc1ccc(-c2cc(-c3ccco3)[nH]n2)cc1	C7–H23	1.075	1.396	-5.001	1.082